Calculated effects of one substituent (gas phase, 298.15 K, machine-learned potential, ±0.5 kcal/mol):

**Bond dissociation enthalpy**

| substituent | molecule | product | bond dissociation enthalpy (kcal/mol) |
| --- | --- | --- | --- |
| aminomethyl | COC(O)CCN | CO[C](O)CCN + [H] | 93.2 |
| acetoxy | COC(O)COC(C)=O | CO[C](O)COC(C)=O + [H] | 94.1 |
| formyl | COC(O)CC=O | CO[C](O)CC=O + [H] | 94.4 |
| dimethylamino | COC(O)CN(C)C | CO[C](O)CN(C)C + [H] | 94.9 |
| acetamido | COC(O)CNC(C)=O | CO[C](O)CNC(C)=O + [H] | 95.0 |
| methylsulfonyl | COC(O)CS(C)(=O)=O | CO[C](O)CS(C)(=O)=O + [H] | 95.0 |
| methoxycarbonyl | COC(=O)CC(O)OC | CO[C](O)CC(=O)OC + [H] | 95.2 |
| hydroxymethyl | COC(O)CCO | CO[C](O)CCO + [H] | 95.3 |
| tert-butyl | COC(O)CC(C)(C)C | CO[C](O)CC(C)(C)C + [H] | 95.4 |
| nitro | COC(O)C[N+](=O)[O-] | CO[C](O)C[N+](=O)[O-] + [H] | 95.5 |
| methoxy | COCC(O)OC | COC[C](O)OC + [H] | 95.5 |
| phenoxy | COC(O)COc1ccccc1 | CO[C](O)COc1ccccc1 + [H] | 95.6 |
| silyl | COC(O)C[SiH3] | CO[C](O)C[SiH3] + [H] | 95.8 |
| trifluoromethoxy | COC(O)COC(F)(F)F | CO[C](O)COC(F)(F)F + [H] | 95.9 |
| methylthio | COC(O)CSC | CO[C](O)CSC + [H] | 95.9 |
| carboxymethyl | COC(O)CCC(=O)O | CO[C](O)CCC(=O)O + [H] | 95.9 |
| difluoromethyl | COC(O)CC(F)F | CO[C](O)CC(F)F + [H] | 96.0 |
| amino | COC(O)CN | CO[C](O)CN + [H] | 96.3 |
| 2-hydroxyethyl | COC(O)CCCO | CO[C](O)CCCO + [H] | 96.3 |
| H | COC(C)O | CO[C](C)O + [H] | 96.4 |
| cyanomethyl | COC(O)CCC#N | CO[C](O)CCC#N + [H] | 96.4 |
| ethyl | CCCC(O)OC | CCC[C](O)OC + [H] | 96.5 |
| mercapto | COC(O)CS | CO[C](O)CS + [H] | 96.5 |
| cyclobutyl | COC(O)CC1CCC1 | CO[C](O)CC1CCC1 + [H] | 96.7 |
| carbamoyl | COC(O)CC(N)=O | CO[C](O)CC(N)=O + [H] | 96.8 |
| propargyl | C#CCCC(O)OC | C#CCC[C](O)OC + [H] | 96.9 |
| dimethylphosphino | COC(O)CP(C)C | CO[C](O)CP(C)C + [H] | 96.9 |
| isopropenyl | C=C(C)CC(O)OC | C=C(C)C[C](O)OC + [H] | 97.0 |
| isopropyl | COC(O)CC(C)C | CO[C](O)CC(C)C + [H] | 97.4 |
| carboxy | COC(O)CC(=O)O | CO[C](O)CC(=O)O + [H] | 97.5 |
| cyano | COC(O)CC#N | CO[C](O)CC#N + [H] | 97.5 |
| cyclopropyl | COC(O)CC1CC1 | CO[C](O)CC1CC1 + [H] | 97.6 |
| 4-methylphenyl | COC(O)Cc1ccc(C)cc1 | CO[C](O)Cc1ccc(C)cc1 + [H] | 97.7 |
| 4-aminophenyl | COC(O)Cc1ccc(N)cc1 | CO[C](O)Cc1ccc(N)cc1 + [H] | 97.8 |
| 4-methoxyphenyl | COc1ccc(CC(O)OC)cc1 | CO[C](O)Cc1ccc(OC)cc1 + [H] | 97.8 |
| 4-chlorophenyl | COC(O)Cc1ccc(Cl)cc1 | CO[C](O)Cc1ccc(Cl)cc1 + [H] | 97.9 |
| 4-(trifluoromethyl)phenyl | COC(O)Cc1ccc(C(F)(F)F)cc1 | CO[C](O)Cc1ccc(C(F)(F)F)cc1 + [H] | 98.0 |
| hydroxy | COC(O)CO | CO[C](O)CO + [H] | 98.0 |
| ethynyl | C#CCC(O)OC | C#CC[C](O)OC + [H] | 98.1 |
| dihydroxyboryl | COC(O)CB(O)O | CO[C](O)CB(O)O + [H] | 98.5 |

| substituent | molecule | product | bond dissociation enthalpy (kcal/mol) |
| --- | --- | --- | --- |
| methyl | CC(N)c1ccccc1 | CC(N)c1[c]cccc1 + [H] | 112.5 |
| amino | NC(N)c1ccccc1 | NC(N)c1[c]cccc1 + [H] | 112.5 |
| mercapto | NC(S)c1ccccc1 | NC(S)c1[c]cccc1 + [H] | 112.8 |
| carboxy | NC(C(=O)O)c1ccccc1 | NC(C(=O)O)c1[c]cccc1 + [H] | 113.1 |
| cyclopropyl | NC(c1ccccc1)C1CC1 | NC(c1[c]cccc1)C1CC1 + [H] | 113.2 |
| nitro | NC(c1ccccc1)[N+](=O)[O-] | NC(c1[c]cccc1)[N+](=O)[O-] + [H] | 113.3 |
| fluoromethyl | NC(CF)c1ccccc1 | NC(CF)c1[c]cccc1 + [H] | 113.5 |

**Deprotonation enthalpy**

| substituent | molecule | product | deprotonation enthalpy (kcal/mol) |
| --- | --- | --- | --- |
| sulfooxy | N#CCOC(=O)COS(=O)(=O)O | N#C[CH-]OC(=O)COS(=O)(=O)O | 343.5 |
| carboxy | N#CCOC(=O)CC(=O)O | N#C[CH-]OC(=O)CC(=O)O | 350.7 |
| peroxycarboxy | N#CCOC(=O)CC(=O)OO | N#C[CH-]OC(=O)CC(=O)OO | 352.4 |
| nitro | N#CCOC(=O)C[N+](=O)[O-] | N#C[CH-]OC(=O)C[N+](=O)[O-] | 353.2 |
| methylsulfonyl | CS(=O)(=O)CC(=O)OCC#N | CS(=O)(=O)CC(=O)O[CH-]C#N | 354.3 |
| trifluoromethyl | N#CCOC(=O)CC(F)(F)F | N#C[CH-]OC(=O)CC(F)(F)F | 354.6 |
| cyano | N#CCOC(=O)CC#N | N#C[CH-]OC(=O)CC#N | 354.8 |
| chloro | N#CCOC(=O)CCl | N#C[CH-]OC(=O)CCl | 356.1 |
| formyl | N#CCOC(=O)CC=O | N#C[CH-]OC(=O)CC=O | 356.2 |
| carbamoyl | N#CCOC(=O)CC(N)=O | N#C[CH-]OC(=O)CC(N)=O | 356.2 |
| fluoro | N#CCOC(=O)CF | N#C[CH-]OC(=O)CF | 356.6 |
| acetamido | CC(=O)NCC(=O)OCC#N | CC(=O)NCC(=O)O[CH-]C#N | 357.2 |
| acetyl | CC(=O)CC(=O)OCC#N | CC(=O)CC(=O)O[CH-]C#N | 357.5 |
| hydroxy | N#CCOC(=O)CO | N#C[CH-]OC(=O)CO | 358.1 |
| bromo | N#CCOC(=O)CBr | N#C[CH-]OC(=O)CBr | 358.4 |
| ethynyl | C#CCC(=O)OCC#N | C#CCC(=O)O[CH-]C#N | 359.0 |
| mercapto | N#CCOC(=O)CS | N#C[CH-]OC(=O)CS | 359.2 |
| hydroxymethyl | N#CCOC(=O)CCO | N#C[CH-]OC(=O)CCO | 359.4 |
| methoxycarbonyl | COC(=O)CC(=O)OCC#N | COC(=O)CC(=O)O[CH-]C#N | 360.8 |
| methoxy | COCC(=O)OCC#N | COCC(=O)O[CH-]C#N | 360.9 |
| acetoxy | CC(=O)OCC(=O)OCC#N | CC(=O)OCC(=O)O[CH-]C#N | 361.2 |
| methylthio | CSCC(=O)OCC#N | CSCC(=O)O[CH-]C#N | 361.5 |
| phenyl | N#CCOC(=O)Cc1ccccc1 | N#C[CH-]OC(=O)Cc1ccccc1 | 362.1 |
| vinyl | C=CCC(=O)OCC#N | C=CCC(=O)O[CH-]C#N | 362.1 |
| amino | N#CCOC(=O)CN | N#C[CH-]OC(=O)CN | 362.7 |
| benzyl | N#CCOC(=O)CCc1ccccc1 | N#C[CH-]OC(=O)CCc1ccccc1 | 363.0 |
| aminomethyl | N#CCOC(=O)CCN | N#C[CH-]OC(=O)CCN | 363.1 |
| methoxymethyl | COCCC(=O)OCC#N | COCCC(=O)O[CH-]C#N | 363.3 |
| dimethylamino | CN(C)CC(=O)OCC#N | CN(C)CC(=O)O[CH-]C#N | 363.5 |
| H | CC(=O)OCC#N | CC(=O)O[CH-]C#N | 363.9 |
| methyl | CCC(=O)OCC#N | CCC(=O)O[CH-]C#N | 364.1 |
| ethyl | CCCC(=O)OCC#N | CCCC(=O)O[CH-]C#N | 364.1 |
| isopropyl | CC(C)CC(=O)OCC#N | CC(C)CC(=O)O[CH-]C#N | 364.2 |
| tert-butyl | CC(C)(C)CC(=O)OCC#N | CC(C)(C)CC(=O)O[CH-]C#N | 364.4 |
| cyclopropyl | N#CCOC(=O)CC1CC1 | N#C[CH-]OC(=O)CC1CC1 | 364.7 |